# Tautomers (calculated, gas phase, 298.15 K, ±0.4 kcal/mol)

tautomer A,tautomer B,ΔH (A to B) (kcal/mol),ΔG (A to B) (kcal/mol),B at equilibrium (%)
CC(=O)C(O)=CC1CO1,CC(=O)C(=O)CC1CO1,-0.8,-1.1,87
C=C(O)C(=O)CC1CO1,CC(=O)C(=O)CC1CO1,-4.6,-5.3,>99
C=C(O)C(O)=CC1CO1,CC(=O)C(=O)CC1CO1,-13.8,-15.1,>99
C=C(O)C(=O)CCCl,CC(=O)C(=O)CCCl,-4.3,-5.5,>99
C=C(O)C(O)=CCCl,CC(=O)C(=O)CCCl,-18.7,-19.8,>99
CC(=O)C(O)=CCCl,CC(=O)C(=O)CCCl,-2.0,-2.8,>99
C=C(O)C(=O)CCF,CC(=O)C(=O)CCF,-4.7,-6.1,>99
C=C(O)C(O)=CCF,CC(=O)C(=O)CCF,-17.1,-18.4,>99
CC(=O)C(O)=CCF,CC(=O)C(=O)CCF,-2.4,-3.1,>99